## Calculated heats of reaction (isolated molecules, 298.15 K, machine-learned potential, ±3 kJ/mol)

{"reaction": "CSc1ccc(SC)o1 + OO (hydrogen peroxide) = CSc1ccc(S(C)=O)o1 + O (water)", "type": "oxidation of the sulfur atom with hydrogen peroxide", "reaction_enthalpy_kj_per_mol": -196, "delta_g_kj_per_mol": -191}
{"reaction": "CSc1ccc(SC)o1 + ClCl (chlorine) = CSc1cc(Cl)c(SC)o1 + Cl (hydrogen chloride)", "type": "chlorination of the aromatic ring", "reaction_enthalpy_kj_per_mol": -109, "delta_g_kj_per_mol": -109}
{"reaction": "CSc1ccc(SC)o1 + O[N+](=O)[O-] (nitric acid) = CSc1cc([N+](=O)[O-])c(SC)o1 + O (water)", "type": "nitration of the aromatic ring with nitric acid", "reaction_enthalpy_kj_per_mol": -116, "delta_g_kj_per_mol": -110}
{"reaction": "CSc1ccc(SC)o1 + ClCl (chlorine) = CSc1ccc(SCCl)o1 + Cl (hydrogen chloride)", "type": "chlorination of a saturated carbon", "reaction_enthalpy_kj_per_mol": -111, "delta_g_kj_per_mol": -109}
{"reaction": "CCC(=O)CF + [H][H] (hydrogen) = CCC(O)CF", "type": "hydrogenation of the C=O bond", "reaction_enthalpy_kj_per_mol": -70, "delta_g_kj_per_mol": -31}
{"reaction": "CCC(=O)CF + CO (methanol) = CCC(O)(CF)OC", "type": "addition of methanol to the carbonyl group", "reaction_enthalpy_kj_per_mol": -41, "delta_g_kj_per_mol": 17}
{"reaction": "CCC(=O)CF + CN (methylamine) = CCC(CF)=NC + O (water)", "type": "imine formation with methylamine", "reaction_enthalpy_kj_per_mol": 2, "delta_g_kj_per_mol": 7}
{"reaction": "CCC(=O)CF + ClCl (chlorine) = CC(Cl)C(=O)CF + Cl (hydrogen chloride)", "type": "chlorination of a saturated carbon", "reaction_enthalpy_kj_per_mol": -112, "delta_g_kj_per_mol": -109}
{"reaction": "CCC(=O)CF + NO (hydroxylamine) = CCC(CF)=NO + O (water)", "type": "oxime formation", "reaction_enthalpy_kj_per_mol": -43, "delta_g_kj_per_mol": -35}
{"reaction": "CCC(=O)CF + O (water) = CCC(O)(O)CF", "type": "hydration of the carbonyl group", "reaction_enthalpy_kj_per_mol": -27, "delta_g_kj_per_mol": 24}
{"reaction": "CCC(=O)CF + C#N (hydrogen cyanide) = CCC(O)(C#N)CF", "type": "addition of hydrogen cyanide to the carbonyl group", "reaction_enthalpy_kj_per_mol": -48, "delta_g_kj_per_mol": 2}
{"reaction": "CCC(=O)CF + C (methane) = CCC (propane) + O=CCF", "type": "exchange of groups with methane", "reaction_enthalpy_kj_per_mol": 47, "delta_g_kj_per_mol": 41}
{"reaction": "CC(C)Cc1cccs1 + ClCl (chlorine) = CC(C)Cc1cc(Cl)cs1 + Cl (hydrogen chloride)", "type": "chlorination of the aromatic ring", "reaction_enthalpy_kj_per_mol": -117, "delta_g_kj_per_mol": -115}
{"reaction": "CC(C)Cc1cccs1 + ClCl (chlorine) = CC(CCl)Cc1cccs1 + Cl (hydrogen chloride)", "type": "chlorination of a saturated carbon", "reaction_enthalpy_kj_per_mol": -123, "delta_g_kj_per_mol": -119}
{"reaction": "CC(C)Cc1cccs1 + ClCl (chlorine) = CC(C)Cc1ccc(Cl)s1 + Cl (hydrogen chloride)", "type": "chlorination of the aromatic ring", "reaction_enthalpy_kj_per_mol": -107, "delta_g_kj_per_mol": -105}
{"reaction": "CC(C)Cc1cccs1 + ClCl (chlorine) = CC(C)C(Cl)c1cccs1 + Cl (hydrogen chloride)", "type": "chlorination of a saturated carbon", "reaction_enthalpy_kj_per_mol": -122, "delta_g_kj_per_mol": -119}
{"reaction": "CC(C)Cc1cccs1 + O[N+](=O)[O-] (nitric acid) = CC(C)Cc1ccc([N+](=O)[O-])s1 + O (water)", "type": "nitration of the aromatic ring with nitric acid", "reaction_enthalpy_kj_per_mol": -114, "delta_g_kj_per_mol": -108}
{"reaction": "CC(C)Cc1cccs1 + C (methane) = CC(C)C (isobutane) + Cc1cccs1 (2-methylthiophene)", "type": "exchange of groups with methane", "reaction_enthalpy_kj_per_mol": 14, "delta_g_kj_per_mol": 7}
{"reaction": "CC(C)Cc1cccs1 + O[N+](=O)[O-] (nitric acid) = CC(C)Cc1sccc1[N+](=O)[O-] + O (water)", "type": "nitration of the aromatic ring with nitric acid", "reaction_enthalpy_kj_per_mol": -124, "delta_g_kj_per_mol": -116}
{"reaction": "C#CCS(=O)(=O)O + [H][H] (hydrogen) = C=CCS(=O)(=O)O", "type": "hydrogenation of the C#C bond to C=C", "reaction_enthalpy_kj_per_mol": -182, "delta_g_kj_per_mol": -145}
{"reaction": "C#CCS(=O)(=O)O + C (methane) = C#CC (propyne) + CS(=O)(=O)O", "type": "exchange of groups with methane", "reaction_enthalpy_kj_per_mol": -5, "delta_g_kj_per_mol": -11}
{"reaction": "C#CCS(=O)(=O)O + ClCl (chlorine) = C#CC(Cl)S(=O)(=O)O + Cl (hydrogen chloride)", "type": "chlorination of a saturated carbon", "reaction_enthalpy_kj_per_mol": -86, "delta_g_kj_per_mol": -84}
{"reaction": "C#CCS(=O)(=O)O + C (methane) = C#C (acetylene) + CCS(=O)(=O)O", "type": "exchange of groups with methane", "reaction_enthalpy_kj_per_mol": 12, "delta_g_kj_per_mol": 12}
{"reaction": "O=P(O)(O)OC=CS + Br (hydrogen bromide) = O=P(O)(O)OCC(S)Br", "type": "addition of hydrogen bromide to the C=C bond", "reaction_enthalpy_kj_per_mol": -63, "delta_g_kj_per_mol": -14}
{"reaction": "O=P(O)(O)OC=CS + Br (hydrogen bromide) = O=P(O)(O)OC(Br)CS", "type": "addition of hydrogen bromide to the C=C bond", "reaction_enthalpy_kj_per_mol": -70, "delta_g_kj_per_mol": -22}
{"reaction": "O=P(O)(O)OC=CS + O (water) = O=P(O)(O)OC(O)CS", "type": "addition of water to the C=C bond", "reaction_enthalpy_kj_per_mol": -79, "delta_g_kj_per_mol": -25}
{"reaction": "O=P(O)(O)OC=CS + Cl (hydrogen chloride) = O=P(O)(O)OC(Cl)CS", "type": "addition of hydrogen chloride to the C=C bond", "reaction_enthalpy_kj_per_mol": -66, "delta_g_kj_per_mol": -16}
{"reaction": "O=P(O)(O)OC=CS + BrBr (bromine) = O=P(O)(O)OC(Br)C(S)Br", "type": "addition of bromine to the C=C bond", "reaction_enthalpy_kj_per_mol": -92, "delta_g_kj_per_mol": -41}
{"reaction": "O=P(O)(O)OC=CS + Cl (hydrogen chloride) = O=P(O)(O)OCC(S)Cl", "type": "addition of hydrogen chloride to the C=C bond", "reaction_enthalpy_kj_per_mol": -48, "delta_g_kj_per_mol": 3}
{"reaction": "O=P(O)(O)OC=CS + C=CC=C (1,3-butadiene) = O=P(O)(O)OC1CC=CCC1S", "type": "Diels-Alder reaction with 1,3-butadiene", "reaction_enthalpy_kj_per_mol": -182, "delta_g_kj_per_mol": -115}
{"reaction": "O=P(O)(O)OC=CS + O (water) = O=P(O)(O)O (phosphoric acid) + OC=CS", "type": "hydrolysis of the phosphate", "reaction_enthalpy_kj_per_mol": -13, "delta_g_kj_per_mol": -15}
{"reaction": "C[SiH2]C1CCC1 + ClCl (chlorine) = C[SiH2]C1CC(Cl)C1 + Cl (hydrogen chloride)", "type": "chlorination of a saturated carbon", "reaction_enthalpy_kj_per_mol": -137, "delta_g_kj_per_mol": -135}
{"reaction": "C[SiH2]C1CCC1 + [H][H] (hydrogen) = CCCC[SiH2]C", "type": "opening of the four-membered ring with hydrogen", "reaction_enthalpy_kj_per_mol": -151, "delta_g_kj_per_mol": -121}
{"reaction": "C[SiH2]C1CCC1 + [H][H] (hydrogen) = CCC(C)[SiH2]C", "type": "opening of the four-membered ring with hydrogen", "reaction_enthalpy_kj_per_mol": -146, "delta_g_kj_per_mol": -114}
{"reaction": "C[SiH2]C1CCC1 + ClCl (chlorine) = ClC[SiH2]C1CCC1 + Cl (hydrogen chloride)", "type": "chlorination of a saturated carbon", "reaction_enthalpy_kj_per_mol": -104, "delta_g_kj_per_mol": -101}
{"reaction": "CNC1CNCSC1 + OO (hydrogen peroxide) = CNC1CNCS(=O)C1 + O (water)", "type": "oxidation of the sulfur atom with hydrogen peroxide", "reaction_enthalpy_kj_per_mol": -222, "delta_g_kj_per_mol": -215}
{"reaction": "CNC1CNCSC1 + ClCl (chlorine) = CNC1CSCNC1Cl + Cl (hydrogen chloride)", "type": "chlorination of a saturated carbon", "reaction_enthalpy_kj_per_mol": -144, "delta_g_kj_per_mol": -141}
{"reaction": "CNC1CNCSC1 + ClCl (chlorine) = CNC1(Cl)CNCSC1 + Cl (hydrogen chloride)", "type": "chlorination of a saturated carbon", "reaction_enthalpy_kj_per_mol": -152, "delta_g_kj_per_mol": -147}
{"reaction": "Oc1ccc(F)nc1 + ClCl (chlorine) = Oc1ccc(F)nc1Cl + Cl (hydrogen chloride)", "type": "chlorination of the aromatic ring", "reaction_enthalpy_kj_per_mol": -133, "delta_g_kj_per_mol": -130}
{"reaction": "Oc1ccc(F)nc1 + ClCl (chlorine) = Oc1cnc(F)cc1Cl + Cl (hydrogen chloride)", "type": "chlorination of the aromatic ring", "reaction_enthalpy_kj_per_mol": -122, "delta_g_kj_per_mol": -119}
{"reaction": "Oc1ccc(F)nc1 + O[N+](=O)[O-] (nitric acid) = O=[N+]([O-])c1cc(O)cnc1F + O (water)", "type": "nitration of the aromatic ring with nitric acid", "reaction_enthalpy_kj_per_mol": -89, "delta_g_kj_per_mol": -84}
{"reaction": "Oc1ccc(F)nc1 + O[N+](=O)[O-] (nitric acid) = O=[N+]([O-])c1cc(F)ncc1O + O (water)", "type": "nitration of the aromatic ring with nitric acid", "reaction_enthalpy_kj_per_mol": -122, "delta_g_kj_per_mol": -114}
{"reaction": "ON=Cc1ncco1 + O[N+](=O)[O-] (nitric acid) = O=[N+]([O-])c1coc(C=NO)n1 + O (water)", "type": "nitration of the aromatic ring with nitric acid", "reaction_enthalpy_kj_per_mol": -99, "delta_g_kj_per_mol": -97}
{"reaction": "ON=Cc1ncco1 + O[N+](=O)[O-] (nitric acid) = O=[N+]([O-])c1cnc(C=NO)o1 + O (water)", "type": "nitration of the aromatic ring with nitric acid", "reaction_enthalpy_kj_per_mol": -90, "delta_g_kj_per_mol": -88}
{"reaction": "ON=Cc1ncco1 + [H][H] (hydrogen) = ONCc1ncco1", "type": "hydrogenation of the C=N bond", "reaction_enthalpy_kj_per_mol": -60, "delta_g_kj_per_mol": -26}
{"reaction": "ON=Cc1ncco1 + ClCl (chlorine) = ON=Cc1nc(Cl)co1 + Cl (hydrogen chloride)", "type": "chlorination of the aromatic ring", "reaction_enthalpy_kj_per_mol": -108, "delta_g_kj_per_mol": -109}
{"reaction": "ON=Cc1ncco1 + ClCl (chlorine) = ON=Cc1ncc(Cl)o1 + Cl (hydrogen chloride)", "type": "chlorination of the aromatic ring", "reaction_enthalpy_kj_per_mol": -104, "delta_g_kj_per_mol": -105}
{"reaction": "ON=Cc1ncco1 + C (methane) = C=NO + Cc1ncco1", "type": "exchange of groups with methane", "reaction_enthalpy_kj_per_mol": 16, "delta_g_kj_per_mol": 4}
{"reaction": "C=C(CC(C)=O)C1CO1 + C (methane) = C=CC1CO1 (vinyloxirane) + CCC(C)=O (2-butanone)", "type": "exchange of groups with methane", "reaction_enthalpy_kj_per_mol": 19, "delta_g_kj_per_mol": 8}
{"reaction": "C=C(CC(C)=O)C1CO1 + [H][H] (hydrogen) = CC(=O)CC(C)C1CO1", "type": "hydrogenation of the C=C bond", "reaction_enthalpy_kj_per_mol": -126, "delta_g_kj_per_mol": -90}
{"reaction": "C=C(CC(C)=O)C1CO1 + ClCl (chlorine) = C=C(C1CO1)C(Cl)C(C)=O + Cl (hydrogen chloride)", "type": "chlorination of a saturated carbon", "reaction_enthalpy_kj_per_mol": -112, "delta_g_kj_per_mol": -108}
{"reaction": "C=C(CC(C)=O)C1CO1 + Br (hydrogen bromide) = CC(=O)CC(CBr)C1CO1", "type": "addition of hydrogen bromide to the C=C bond", "reaction_enthalpy_kj_per_mol": -71, "delta_g_kj_per_mol": -25}
{"reaction": "C=C(CC(C)=O)C1CO1 + C (methane) = C=CCC(C)=O + CC1CO1 (methyloxirane)", "type": "exchange of groups with methane", "reaction_enthalpy_kj_per_mol": 24, "delta_g_kj_per_mol": 14}
{"reaction": "C=C(CC(C)=O)C1CO1 + Br (hydrogen bromide) = CC(=O)CC(C)(Br)C1CO1", "type": "addition of hydrogen bromide to the C=C bond", "reaction_enthalpy_kj_per_mol": -73, "delta_g_kj_per_mol": -24}
{"reaction": "C=C(CC(C)=O)C1CO1 + Cl (hydrogen chloride) = CC(=O)CC(C)(Cl)C1CO1", "type": "addition of hydrogen chloride to the C=C bond", "reaction_enthalpy_kj_per_mol": -67, "delta_g_kj_per_mol": -20}
{"reaction": "C=C(CC(C)=O)C1CO1 + CO (methanol) = C=C(CC(C)(O)OC)C1CO1", "type": "addition of methanol to the carbonyl group", "reaction_enthalpy_kj_per_mol": -37, "delta_g_kj_per_mol": 21}
{"reaction": "C1CC(C2CCN2)C1 + [H][H] (hydrogen) = CCCCC1CCN1", "type": "opening of the four-membered ring with hydrogen", "reaction_enthalpy_kj_per_mol": -145, "delta_g_kj_per_mol": -117}
{"reaction": "C1CC(C2CCN2)C1 + ClCl (chlorine) = ClC1(C2CCN2)CCC1 + Cl (hydrogen chloride)", "type": "chlorination of a saturated carbon", "reaction_enthalpy_kj_per_mol": -147, "delta_g_kj_per_mol": -144}
{"reaction": "C1CC(C2CCN2)C1 + ClCl (chlorine) = ClC1CCC1C1CCN1 + Cl (hydrogen chloride)", "type": "chlorination of a saturated carbon", "reaction_enthalpy_kj_per_mol": -141, "delta_g_kj_per_mol": -137}
{"reaction": "C1CC(C2CCN2)C1 + [H][H] (hydrogen) = CCC(C)C1CCN1", "type": "opening of the four-membered ring with hydrogen", "reaction_enthalpy_kj_per_mol": -148, "delta_g_kj_per_mol": -118}
{"reaction": "COc1cscc1C#N + ClCl (chlorine) = N#Cc1cscc1OCCl + Cl (hydrogen chloride)", "type": "chlorination of a saturated carbon", "reaction_enthalpy_kj_per_mol": -122, "delta_g_kj_per_mol": -120}
{"reaction": "COc1cscc1C#N + O (water) = COc1cscc1C(N)=O", "type": "addition of water to the C≡N bond", "reaction_enthalpy_kj_per_mol": -87, "delta_g_kj_per_mol": -39}
{"reaction": "COc1cscc1C#N + O[N+](=O)[O-] (nitric acid) = COc1csc([N+](=O)[O-])c1C#N + O (water)", "type": "nitration of the aromatic ring with nitric acid", "reaction_enthalpy_kj_per_mol": -88, "delta_g_kj_per_mol": -83}
{"reaction": "COc1cscc1C#N + O[N+](=O)[O-] (nitric acid) = COc1c(C#N)csc1[N+](=O)[O-] + O (water)", "type": "nitration of the aromatic ring with nitric acid", "reaction_enthalpy_kj_per_mol": -82, "delta_g_kj_per_mol": -78}
{"reaction": "COc1cscc1C#N + ClCl (chlorine) = COc1csc(Cl)c1C#N + Cl (hydrogen chloride)", "type": "chlorination of the aromatic ring", "reaction_enthalpy_kj_per_mol": -101, "delta_g_kj_per_mol": -99}
{"reaction": "COc1cscc1C#N + C (methane) = C#N (hydrogen cyanide) + COc1cscc1C", "type": "exchange of groups with methane", "reaction_enthalpy_kj_per_mol": 31, "delta_g_kj_per_mol": 28}
{"reaction": "COc1cscc1C#N + ClCl (chlorine) = COc1c(C#N)csc1Cl + Cl (hydrogen chloride)", "type": "chlorination of the aromatic ring", "reaction_enthalpy_kj_per_mol": -90, "delta_g_kj_per_mol": -91}